# Conformers of O=C(CCF)O/N=C/c1ccco1, computed (isolated molecules, atoms numbered as in the SMILES, hydrogens last, ±0.4 kJ/mol)

| conformer | shape | relative energy (kJ/mol) |
| --- | --- | --- |
| 1 | O1-C2-C3-C4 0°; C2-C3-C4-F5 180°; O1-C2-O6-N7 180°; C2-O6-N7-C8 -180°; N7-C8-C9-C10 180° | 0.0 |
| 2 | O1-C2-C3-C4 0°; C2-C3-C4-F5 -180°; O1-C2-O6-N7 180°; C2-O6-N7-C8 -180°; N7-C8-C9-C10 0° | 0.5 |
| 3 | O1-C2-C3-C4 1°; C2-C3-C4-F5 -180°; O1-C2-O6-N7 1°; C2-O6-N7-C8 -176°; N7-C8-C9-C10 2° | 1.0 |
| 4 | O1-C2-C3-C4 42°; C2-C3-C4-F5 69°; O1-C2-O6-N7 3°; C2-O6-N7-C8 -171°; N7-C8-C9-C10 0° | 1.4 |
| 5 | O1-C2-C3-C4 10°; C2-C3-C4-F5 74°; O1-C2-O6-N7 176°; C2-O6-N7-C8 178°; N7-C8-C9-C10 180° | 2.8 |